Calculated dissociation curves (gas phase, molecules kept rigid in the shapes that they have in contact, zero with the same shapes far apart, machine-learned potential, ±0.4 kJ/mol)

methanol, CO and ethylene glycol, OCCO, O···H

distance (Å): energy (kJ/mol)
1.48: -10.0
1.68: -29.7
1.88: -33.9
2.08: -31.8
2.28: -27.5
2.58: -20.8
2.88: -15.4
3.38: -9.4
3.88: -6.0
4.88: -2.8
5.88: -1.4
7.88: -0.6

N[C@@](O)(Br)CBr and hydrogen chloride, Cl, Br···Cl

3.32: -8.4
3.52: -17.2
3.72: -19.2
3.92: -18.0
4.12: -15.5
4.42: -11.3
4.72: -7.7
5.22: -3.7
5.72: -1.6
6.72: 0.0
7.72: 0.3
9.72: 0.2

[C-]#[N+]CC(N)=O and ammonia, N, H···N

1.59: -16.9
1.79: -35.1
1.99: -39.2
2.19: -37.0
2.39: -32.3
2.69: -24.7
2.99: -18.2
3.49: -10.8
3.99: -6.4
4.99: -2.5
5.99: -1.1
7.99: -0.3

C=C(O)CBr and c1cnc[nH]1, H···N

1.41: -24.5
1.61: -51.5
1.81: -57.4
2.01: -54.2
2.21: -47.6
2.51: -37.0
2.81: -27.9
3.31: -17.3
3.81: -10.9
4.81: -4.9
5.81: -2.5
7.81: -1.0

C[C@@H](O)C(=O)O and hydrogen fluoride, F, O···H

1.27: -2.9
1.47: -35.5
1.67: -41.9
1.87: -38.8
2.07: -32.7
2.37: -23.8
2.67: -16.9
3.17: -9.8
3.67: -6.0
4.67: -2.6
5.67: -1.3
7.67: -0.5

C/C=C/CBr and ethane, CC, Br···C

3.73: -7.7
3.93: -9.8
4.13: -10.3
4.33: -9.9
4.53: -9.1
4.83: -7.7
5.13: -6.3
5.63: -4.4
6.13: -3.0
7.13: -1.3
8.13: -0.6
10.13: -0.1